## Computed acidities (isolated molecules, 298.15 K, ±0.6 kcal/mol)

### CC(=O)NCNS(=O)(=O)CNC(C)=O

| ion formed | atom | deprotonation enthalpy (kcal/mol) |
| --- | --- | --- |
| CC(=O)[N-]CS(=O)(=O)NCNC(C)=O | N | 333.1 |
| CC(=O)NC[N-]S(=O)(=O)CNC(C)=O | N | 334.0 |
| CC(=O)[N-]CNS(=O)(=O)CNC(C)=O | N | 334.5 |
| [CH2-]C(=O)NCS(=O)(=O)NCNC(C)=O | C | 347.5 |
| [CH2-]C(=O)NCNS(=O)(=O)CNC(C)=O | C | 350.6 |
| CC(=O)N[CH-]S(=O)(=O)NCNC(C)=O | C | 353.8 |

### CC(=O)NCNS(=O)(=O)C[N+](=O)[O-]

| ion formed | atom | deprotonation enthalpy (kcal/mol) |
| --- | --- | --- |
| CC(=O)NCNS(=O)(=O)[CH-][N+](=O)[O-] | C | 321.6 |
| CC(=O)NC[N-]S(=O)(=O)C[N+](=O)[O-] | N | 326.3 |
| CC(=O)[N-]CNS(=O)(=O)C[N+](=O)[O-] | N | 335.0 |
| [CH2-]C(=O)NCNS(=O)(=O)C[N+](=O)[O-] | C | 352.3 |

### CC(=O)NCS(=O)(=O)NCBr

| ion formed | atom | deprotonation enthalpy (kcal/mol) |
| --- | --- | --- |
| CC(=O)[N-]CS(=O)(=O)NCBr | N | 335.2 |
| [CH2-]C(=O)NCS(=O)(=O)NCBr | C | 350.2 |
| CC(=O)N[CH-]S(=O)(=O)NCBr | C | 352.5 |

### CC(=O)NCS(=O)(=O)NCC1CC1

| ion formed | atom | deprotonation enthalpy (kcal/mol) |
| --- | --- | --- |
| CC(=O)NCS(=O)(=O)[N-]CC1CC1 | N | 341.1 |
| CC(=O)[N-]CS(=O)(=O)NCC1CC1 | N | 341.1 |
| [CH2-]C(=O)NCS(=O)(=O)NCC1CC1 | C | 354.8 |
| CC(=O)N[CH-]S(=O)(=O)NCC1CC1 | C | 363.8 |

### CC(=O)NCS(=O)(=O)NCC=O

| ion formed | atom | deprotonation enthalpy (kcal/mol) |
| --- | --- | --- |
| CC(=O)NCS(=O)(=O)N[CH-]C=O | C | 333.3 |
| CC(=O)NCS(=O)(=O)[N-]CC=O | N | 335.2 |
| CC(=O)[N-]CS(=O)(=O)NCC=O | N | 338.7 |
| [CH2-]C(=O)NCS(=O)(=O)NCC=O | C | 355.8 |
| CC(=O)N[CH-]S(=O)(=O)NCC=O | C | 358.0 |

### CC(=O)NCS(=O)(=O)NCCc1ccccc1

| ion formed | atom | deprotonation enthalpy (kcal/mol) |
| --- | --- | --- |
| CC(=O)NCS(=O)(=O)[N-]CCc1ccccc1 | N | 340.0 |
| CC(=O)[N-]CS(=O)(=O)NCCc1ccccc1 | N | 341.7 |
| [CH2-]C(=O)NCS(=O)(=O)NCCc1ccccc1 | C | 356.2 |
| CC(=O)N[CH-]S(=O)(=O)NCCc1ccccc1 | C | 361.9 |

### CC(=O)NCS(=O)(=O)NCN(C)C

| ion formed | atom | deprotonation enthalpy (kcal/mol) |
| --- | --- | --- |
| CC(=O)NCS(=O)(=O)[N-]CN(C)C | N | 335.7 |
| CC(=O)[N-]CS(=O)(=O)NCN(C)C | N | 340.6 |
| [CH2-]C(=O)NCS(=O)(=O)NCN(C)C | C | 355.3 |
| CC(=O)N[CH-]S(=O)(=O)NCN(C)C | C | 362.3 |